Effects of one substituent (computed, gas phase, 298.15 K, machine-learned potential, ±2 kJ/mol):

Bond dissociation enthalpy:

substituent: molecule, product, bond dissociation enthalpy (kJ/mol)
amino: NCC(=O)OO[N+](=O)[O-], N[CH]C(=O)OO[N+](=O)[O-] + [H], 334
acetamido: CC(=O)NCC(=O)OO[N+](=O)[O-], CC(=O)N[CH]C(=O)OO[N+](=O)[O-] + [H], 347
4-methylphenyl: Cc1ccc(CC(=O)OO[N+](=O)[O-])cc1, Cc1ccc([CH]C(=O)OO[N+](=O)[O-])cc1 + [H], 348
4-chlorophenyl: O=C(Cc1ccc(Cl)cc1)OO[N+](=O)[O-], O=C([CH]c1ccc(Cl)cc1)OO[N+](=O)[O-] + [H], 350
mercapto: O=C(CS)OO[N+](=O)[O-], O=C([CH]S)OO[N+](=O)[O-] + [H], 350
phenyl: O=C(Cc1ccccc1)OO[N+](=O)[O-], O=C([CH]c1ccccc1)OO[N+](=O)[O-] + [H], 351
formyl: O=CCC(=O)OO[N+](=O)[O-], O=C[CH]C(=O)OO[N+](=O)[O-] + [H], 384
acetyl: CC(=O)CC(=O)OO[N+](=O)[O-], CC(=O)[CH]C(=O)OO[N+](=O)[O-] + [H], 389
cyclobutyl: O=C(CC1CCC1)OO[N+](=O)[O-], O=C([CH]C1CCC1)OO[N+](=O)[O-] + [H], 390
methyl: CCC(=O)OO[N+](=O)[O-], C[CH]C(=O)OO[N+](=O)[O-] + [H], 392
benzyl: O=C(CCc1ccccc1)OO[N+](=O)[O-], O=C([CH]Cc1ccccc1)OO[N+](=O)[O-] + [H], 396
methylsulfinyl: CS(=O)CC(=O)OO[N+](=O)[O-], CS(=O)[CH]C(=O)OO[N+](=O)[O-] + [H], 397
tert-butyl: CC(C)(C)CC(=O)OO[N+](=O)[O-], CC(C)(C)[CH]C(=O)OO[N+](=O)[O-] + [H], 398
propargyl: C#CCCC(=O)OO[N+](=O)[O-], C#CC[CH]C(=O)OO[N+](=O)[O-] + [H], 399
aminomethyl: NCCC(=O)OO[N+](=O)[O-], NC[CH]C(=O)OO[N+](=O)[O-] + [H], 400
dihydroxyboryl: O=C(CB(O)O)OO[N+](=O)[O-], O=C([CH]B(O)O)OO[N+](=O)[O-] + [H], 405
hydroxymethyl: O=C(CCO)OO[N+](=O)[O-], O=C([CH]CO)OO[N+](=O)[O-] + [H], 405
difluoromethyl: O=C(CC(F)F)OO[N+](=O)[O-], O=C([CH]C(F)F)OO[N+](=O)[O-] + [H], 414
nitro: O=C(C[N+](=O)[O-])OO[N+](=O)[O-], O=C([CH][N+](=O)[O-])OO[N+](=O)[O-] + [H], 416
trifluoromethyl: O=C(CC(F)(F)F)OO[N+](=O)[O-], O=C([CH]C(F)(F)F)OO[N+](=O)[O-] + [H], 421

substituent: molecule, product, bond dissociation enthalpy (kJ/mol)
aminomethyl: NCc1cc[nH]n1, NCc1c[c][nH]n1 + [H], 497
ethyl: CCc1cc[nH]n1, CCc1c[c][nH]n1 + [H], 498
isopropyl: CC(C)c1cc[nH]n1, CC(C)c1c[c][nH]n1 + [H], 498
amino: Nc1cc[nH]n1, Nc1c[c][nH]n1 + [H], 498
methoxy: COc1cc[nH]n1, COc1c[c][nH]n1 + [H], 499
cyclopropyl: c1cc(C2CC2)n[nH]1, [c]1cc(C2CC2)n[nH]1 + [H], 499
vinyl: C=Cc1cc[nH]n1, C=Cc1c[c][nH]n1 + [H], 499
acetoxy: CC(=O)Oc1cc[nH]n1, CC(=O)Oc1c[c][nH]n1 + [H], 500
mercapto: Sc1cc[nH]n1, Sc1c[c][nH]n1 + [H], 500
bromo: Brc1cc[nH]n1, Brc1c[c][nH]n1 + [H], 500
fluoro: Fc1cc[nH]n1, Fc1c[c][nH]n1 + [H], 500
chloro: Clc1cc[nH]n1, Clc1c[c][nH]n1 + [H], 500
H: c1cn[nH]c1, [c]1ccn[nH]1 + [H], 501
ethynyl: C#Cc1cc[nH]n1, C#Cc1c[c][nH]n1 + [H], 501
acetyl: CC(=O)c1cc[nH]n1, CC(=O)c1c[c][nH]n1 + [H], 501
formyl: O=Cc1cc[nH]n1, O=Cc1c[c][nH]n1 + [H], 502
methoxycarbonyl: COC(=O)c1cc[nH]n1, COC(=O)c1c[c][nH]n1 + [H], 502
methylsulfonyl: CS(=O)(=O)c1cc[nH]n1, CS(=O)(=O)c1c[c][nH]n1 + [H], 503
trifluoromethyl: FC(F)(F)c1cc[nH]n1, FC(F)(F)c1c[c][nH]n1 + [H], 504
cyano: N#Cc1cc[nH]n1, N#Cc1c[c][nH]n1 + [H], 504

Hydrogenation of the C=O bond with [H][H]:

substituent: molecule, product, reaction enthalpy (kJ/mol)
cyanomethyl: N#CCC(=O)CC(O)CC#N, N#CCC(O)CC(O)CC#N, -75
ethynyl: C#CC(O)CC(=O)CC#N, C#CC(O)CC(O)CC#N, -74
H: N#CCC(=O)CCO, N#CCC(O)CCO, -74
chloro: N#CCC(=O)CC(O)Cl, N#CCC(O)CC(O)Cl, -72
carbamoyl: N#CCC(=O)CC(O)C(N)=O, N#CCC(O)CC(O)C(N)=O, -72
2-furyl: N#CCC(=O)CC(O)c1ccco1, N#CCC(O)CC(O)c1ccco1, -68